Vibrations of C1CC[C@]23CNCS[C@H]2CC[C@@H]3C1, C11H19NS (computed, isolated molecules, harmonic)

Vibrational wavenumbers, cm⁻¹: 106, 115, 154, 171, 218, 258, 300, 334, 342, 378, 393, 406, 453, 455, 517, 538, 584, 676, 692, 719, 774, 797, 813, 848, 863, 888, 896, 916, 928, 950, 980, 1000, 1016, 1035, 1052, 1065, 1080, 1098, 1106, 1136, 1153, 1171, 1176, 1215, 1222, 1240, 1267, 1277, 1285, 1301, 1304, 1316, 1319, 1332, 1340, 1351, 1373, 1378, 1382, 1386, 1391, 1400, 1472, 1483, 1486, 1494, 1495, 1499, 1501, 1509, 1520, 3003, 3009, 3015, 3019, 3028, 3033, 3054, 3055, 3062, 3063, 3066, 3068, 3075, 3079, 3081, 3093, 3116, 3122, 3522
Zero-point energy: 182.5 kcal/mol
Entropy at 298.15 K (vibrations below 60 cm^-1 counted as 60): 427.7 J/(mol K)
Rotational constants (GHz): 1.152, 0.612, 0.551